Geometry, computed (isolated molecules, Å, at the energy minimum):

O=C(N[C@@]12CCC[C@@H]1S[C@@H]1COCC[C@@H]1C2)[C@H]1CCCS1, C16H25NO2S2:

46
O=C(N[C@@]12CCC[C@@H]1S[C@@H]1COCC[C@@H]1C2)[C@H]1CCCS1 C16H25NO2S2
O 2.0288 1.9931 -0.4508
C 1.6490 1.1000 -1.1951
N 0.3678 0.6927 -1.2958
C -0.6977 1.1699 -0.4290
C -0.9331 2.6805 -0.5398
C -2.3924 2.8854 -0.0948
C -3.1028 1.5296 -0.3209
C -2.0349 0.6206 -0.9426
S -2.2361 -1.1688 -0.7760
C -1.6152 -1.5009 0.8973
C -2.6744 -1.3130 1.9793
O -2.1822 -1.7321 3.2379
C -1.0739 -0.9412 3.6354
C 0.0827 -1.0991 2.6644
C -0.3247 -0.7462 1.2290
C -0.4443 0.7627 1.0274
C 2.6768 0.3459 -2.0281
C 3.4461 -0.6338 -1.1306
C 4.0578 -1.6851 -2.0425
C 2.9240 -2.1625 -2.9381
S 2.0203 -0.6521 -3.4121
H 0.1874 -0.1123 -1.8803
H -0.8072 2.9639 -1.5861
H -0.2139 3.2475 0.0454
H -2.8629 3.6895 -0.6566
H -2.4388 3.1659 0.9566
H -3.9644 1.6069 -0.9805
H -3.4632 1.1143 0.6169
H -2.0408 0.7654 -2.0268
H -1.3861 -2.5694 0.8637
H -3.5472 -1.9235 1.7596
H -2.9931 -0.2668 2.0390
H -0.7972 -1.2834 4.6302
H -1.3822 0.1090 3.7104
H 0.9209 -0.4727 2.9780
H 0.4133 -2.1394 2.7004
H 0.4545 -1.1070 0.5527
H 0.4826 1.2428 1.3450
H -1.2445 1.1746 1.6469
H 3.3550 1.0967 -2.4293
H 2.7429 -1.1143 -0.4446
H 4.1817 -0.0966 -0.5353
H 4.4911 -2.5118 -1.4795
H 4.8436 -1.2367 -2.6523
H 3.2707 -2.6524 -3.8442
H 2.2558 -2.8362 -2.4039

Rotational constants (GHz): 0.391, 0.188, 0.167

O=C(N[C@@]12CCC[C@@H]1S[C@H]1COCC[C@@H]1C2)[C@@H]1CCCS1, C16H25NO2S2:

46
O=C(N[C@@]12CCC[C@@H]1S[C@H]1COCC[C@@H]1C2)[C@@H]1CCCS1 C16H25NO2S2
O 0.8604 -2.6511 0.1525
C 1.3891 -1.5499 0.0850
N 0.7972 -0.4024 0.4735
C -0.5959 -0.3189 0.8814
C -0.9404 -1.2141 2.0765
C -2.1756 -0.5512 2.7186
C -2.1620 0.9244 2.2534
C -0.8502 1.0735 1.4792
S -0.7458 2.4395 0.3043
C -1.8316 1.7920 -0.9935
C -1.7809 2.7552 -2.1725
O -2.6275 2.3175 -3.2146
C -2.2193 1.0536 -3.7129
C -2.2798 -0.0114 -2.6330
C -1.4203 0.3918 -1.4371
C -1.5242 -0.6171 -0.3026
C 2.8271 -1.4584 -0.4305
C 3.7876 -2.0866 0.5844
C 4.1288 -0.9842 1.5776
C 4.5533 0.2202 0.7466
S 3.4738 0.2189 -0.7296
H 1.2729 0.4569 0.2288
H -0.0938 -1.2002 2.7656
H -1.1054 -2.2456 1.7778
H -2.1401 -0.6318 3.8029
H -3.0906 -1.0445 2.3950
H -3.0105 1.1384 1.6047
H -2.2048 1.6329 3.0774
H -0.0374 1.2710 2.1837
H -2.8592 1.7675 -0.6195
H -2.1270 3.7456 -1.8829
H -0.7465 2.8351 -2.5321
H -2.8888 0.8246 -4.5389
H -1.1970 1.1309 -4.1057
H -3.3180 -0.1397 -2.3154
H -1.9356 -0.9677 -3.0333
H -0.3766 0.4483 -1.7700
H -2.5590 -0.6480 0.0519
H -1.2812 -1.6179 -0.6642
H 2.8408 -2.0081 -1.3695
H 4.6912 -2.4117 0.0672
H 3.3221 -2.9542 1.0488
H 4.9186 -1.2822 2.2666
H 3.2437 -0.7333 2.1646
H 5.5863 0.1288 0.4167
H 4.4324 1.1634 1.2733

Rotational constants (GHz): 0.381, 0.187, 0.163

O=C(N[C@@]12CCCC[C@H]1[C@@H]1CCCC[C@H]1NCCC2)n1cnnn1, C17H28N6O:

52
O=C(N[C@@]12CCCC[C@H]1[C@@H]1CCCC[C@H]1NCCC2)n1cnnn1 C17H28N6O
O 1.0076 -3.0320 -2.1932
C 1.2115 -1.8459 -2.0840
N 0.9439 -1.0273 -1.0682
C 0.2788 -1.4423 0.1814
C 1.0860 -2.6093 0.8074
C 1.0803 -2.5471 2.3266
C 1.8366 -1.3000 2.7991
C 1.6789 -0.1405 1.8033
C 0.3037 -0.2186 1.1341
C -0.2185 1.0848 0.4745
C 0.7280 2.2878 0.5420
C 0.1619 3.4730 -0.2329
C -1.2113 3.8643 0.2986
C -2.1605 2.6707 0.2780
C -1.5824 1.4902 1.0600
N -2.4762 0.3431 1.2007
C -3.0704 -0.2284 -0.0015
C -2.0928 -1.0086 -0.8819
C -1.1439 -1.9482 -0.1301
N 1.8367 -1.1481 -3.1864
C 2.2713 -1.6599 -4.3499
N 2.7643 -0.6913 -5.0813
N 2.6206 0.4421 -4.3351
N 2.0688 0.1808 -3.2034
H 1.1996 -0.0613 -1.2014
H 0.6889 -3.5551 0.4438
H 2.1195 -2.5519 0.4582
H 1.5353 -3.4478 2.7381
H 0.0503 -2.5296 2.6888
H 2.8952 -1.5342 2.9209
H 1.4672 -0.9929 3.7787
H 1.8051 0.8050 2.3266
H 2.4681 -0.1805 1.0475
H -0.4183 -0.4610 1.9152
H -0.3889 0.9120 -0.5904
H 0.8770 2.5835 1.5845
H 1.7115 2.0205 0.1484
H 0.8476 4.3194 -0.1744
H 0.0797 3.2048 -1.2905
H -1.1090 4.2241 1.3269
H -1.6265 4.6873 -0.2844
H -3.1326 2.9443 0.6960
H -2.3315 2.3681 -0.7594
H -1.3913 1.8291 2.0861
H -3.2150 0.5852 1.8457
H -3.5887 0.5119 -0.6244
H -3.8310 -0.9276 0.3505
H -2.7031 -1.6057 -1.5622
H -1.5275 -0.3364 -1.5278
H -1.0163 -2.8556 -0.7197
H -1.5948 -2.2430 0.8206
H 2.2066 -2.7018 -4.5999

Rotational constants (GHz): 0.303, 0.195, 0.160

O=C(N[C@@]12CCCC[C@@H]1CCCOC2)[C@H]1CCCN1, C15H26N2O2:

45
O=C(N[C@@]12CCCC[C@@H]1CCCOC2)[C@H]1CCCN1 C15H26N2O2
O -1.4425 -0.5464 2.2817
C -1.6041 -0.2024 1.1172
N -0.6542 -0.1968 0.1659
C 0.7560 -0.5430 0.3479
C 0.8972 -1.9657 0.9114
C 0.3826 -3.0364 -0.0399
C 1.0944 -2.9359 -1.3831
C 0.8896 -1.5473 -1.9746
C 1.3922 -0.4298 -1.0518
C 2.9252 -0.3494 -1.0090
C 3.4229 1.0913 -0.9059
C 3.1053 1.7713 0.4154
O 1.7431 1.6872 0.7967
C 1.3980 0.4299 1.3488
C -2.9826 0.2496 0.6282
C -3.6009 1.2824 1.6070
C -3.8930 2.5089 0.7327
C -2.9336 2.3260 -0.4403
N -2.9168 0.8800 -0.7013
H -0.9742 0.1628 -0.7227
H 1.9597 -2.1449 1.0986
H 0.3844 -2.0108 1.8710
H -0.6937 -2.9124 -0.1868
H 0.5318 -4.0214 0.4040
H 0.7255 -3.6942 -2.0750
H 2.1629 -3.1267 -1.2430
H -0.1778 -1.4099 -2.1679
H 1.3942 -1.4568 -2.9387
H 1.0471 0.5221 -1.4684
H 3.3210 -0.7849 -1.9291
H 3.3328 -0.9500 -0.1915
H 2.9808 1.6698 -1.7207
H 4.5070 1.1244 -1.0429
H 3.7254 1.3419 1.2115
H 3.3353 2.8343 0.3508
H 0.6899 0.6028 2.1571
H 2.2900 -0.0367 1.7784
H -3.5839 -0.6580 0.5714
H -4.4963 0.8933 2.0850
H -2.8873 1.5097 2.3962
H -4.9212 2.4865 0.3675
H -3.7449 3.4472 1.2643
H -3.2140 2.8704 -1.3393
H -1.9247 2.6335 -0.1553
H -3.7487 0.6344 -1.2213

Rotational constants (GHz): 0.564, 0.270, 0.231